Molecules relaxed and distorted: computed positions (Å); atoms in the order of the SMILES, hydrogens last

O=C(O)CC1=C[C@H]1F:

0.226 eV higher:
Positions:
O1 1.473 1.404 0.826
C2 0.282 1.568 0.699
O3 -0.370 2.684 1.156
C4 -0.607 0.603 0.064
C5 -0.007 -0.666 -0.387
C6 1.043 -1.462 -0.351
C7 -0.190 -2.001 -0.979
F8 -0.923 -2.966 -0.220
H9 0.288 3.261 1.494
H10 -1.487 0.366 0.745
H11 -1.071 1.078 -0.826
H12 2.053 -1.590 -0.145
H13 -0.368 -2.166 -2.015

Relaxed:
Positions:
O1 1.470 1.402 0.832
C2 0.288 1.553 0.694
O3 -0.370 2.653 1.110
C4 -0.664 0.584 0.042
C5 -0.018 -0.678 -0.357
C6 1.028 -1.457 -0.383
C7 -0.202 -1.995 -0.966
F8 -0.914 -2.953 -0.246
H9 0.291 3.233 1.508
H10 -1.485 0.384 0.733
H11 -1.118 1.076 -0.820
H12 2.057 -1.624 -0.129
H13 -0.362 -2.178 -2.020

C#CCc1cccc(NC(C)=O)c1:

Relaxed:
Positions:
C1 -0.353 -5.083 0.210
C2 -0.159 -3.996 -0.273
C3 0.080 -2.679 -0.855
C4 -0.176 -1.512 0.078
C5 -0.685 -1.681 1.357
C6 -0.901 -0.566 2.164
C7 -0.610 0.704 1.699
C8 -0.095 0.876 0.410
N9 0.190 2.194 0.009
C10 0.670 2.639 -1.193
C11 0.820 4.139 -1.284
O12 0.942 1.912 -2.128
C13 0.121 -0.234 -0.400
H14 -0.519 -6.043 0.630
H15 -0.548 -2.568 -1.743
H16 1.112 -2.631 -1.206
H17 -0.907 -2.673 1.722
H18 -1.296 -0.690 3.162
H19 -0.777 1.567 2.331
H20 0.006 2.898 0.700
H21 1.751 4.360 -1.796
H22 0.811 4.633 -0.314
H23 0.003 4.532 -1.887
H24 0.519 -0.097 -1.393

2.290 eV higher:
Positions:
C1 -0.353 -5.025 0.278
C2 -0.166 -4.005 -0.254
C3 0.095 -2.651 -0.855
C4 -0.157 -1.521 0.028
C5 -0.690 -1.621 1.377
C6 -0.902 -0.656 2.133
C7 -0.588 0.686 1.732
C8 -0.079 0.913 0.316
N9 0.149 2.196 0.002
C10 0.602 2.556 -1.219
C11 0.866 4.187 -1.227
O12 0.953 1.948 -2.168
C13 0.123 -0.213 -0.460
H14 -0.532 -6.052 0.641
H15 -0.542 -2.467 -1.738
H16 1.190 -2.615 -1.239
H17 -0.958 -2.579 1.697
H18 -1.312 -0.673 3.133
H19 -0.774 1.534 2.391
H20 -0.028 2.994 0.693
H21 1.826 4.377 -1.715
H22 0.740 4.656 -0.300
H23 -0.007 4.570 -1.919
H24 0.491 -0.097 -1.421